A distorted molecule, calculated positions (Å) and forces (meV/Å, ±9). Atoms in the order of the SMILES, hydrogens last

**C=C/C=C(/C)CO**

Energy above the relaxed shape: 2617 meV

atom  x (Å)   y (Å)   z (Å)   Fx (meV/Å)  Fy (meV/Å)  Fz (meV/Å)
C1    -0.439  2.567   -1.537  2039        1133        -2879
C2    -0.104  1.299   -1.259  -754        9           -213
C3    -0.542  0.801   0.032   5074        -10648      -7345
C4    -0.316  -0.535  0.433   160         3534        3212
C5    -0.520  -0.931  1.904   2191        -3287       -2868
C6    0.426   -1.537  -0.269  1533        -1993       -1950
O7    1.813   -1.993  0.162   290         5619        -556
H8    -0.809  3.241   -0.803  -600        180         468
H9    -0.077  3.079   -2.517  -823        -1051       1764
H10   0.400   0.641   -2.010  -619        744         856
H11   -0.810  1.351   0.690   -3832       7089        7672
H12   0.414   -1.367  2.354   -621        712         -572
H13   -0.920  -0.263  2.511   -1585       3380        2506
H14   -1.186  -1.770  1.905   -593        -692        29
H15   -0.131  -2.459  -0.347  -74         -395        282
H16   0.534   -1.191  -1.266  285         13          -1138
H17   2.365   -1.010  0.032   -2071       -4350       733